Computed bond dissociation enthalpy by substituent (gas phase, 298.15 K, ±0.5 kcal/mol)

substituent: molecule | product | bond dissociation enthalpy (kcal/mol)
- bromo: ClCBBr | [CH2]Cl + [BH]Br | 99.5
- phenoxy: ClCBOc1ccccc1 | [CH2]Cl + [BH]Oc1ccccc1 | 100.4
- cyano: N#CBCCl | [BH]C#N + [CH2]Cl | 100.5
- 4-nitrophenyl: O=[N+]([O-])c1ccc(BCCl)cc1 | [BH]c1ccc([N+](=O)[O-])cc1 + [CH2]Cl | 101.3
- cyanomethyl: N#CCBCCl | [BH]CC#N + [CH2]Cl | 104.3

- benzyl: C#Cc1cccc(Cc2ccccc2)n1 | C#Cc1c[c]cc(Cc2ccccc2)n1 + [H] | 112.2
- H: C#Cc1ccccn1 | C#Cc1c[c]ccn1 + [H] | 112.3
- methoxycarbonyl: C#Cc1cccc(C(=O)OC)n1 | C#Cc1c[c]cc(C(=O)OC)n1 + [H] | 112.7
- carboxy: C#Cc1cccc(C(=O)O)n1 | C#Cc1c[c]cc(C(=O)O)n1 + [H] | 113.0
- nitro: C#Cc1cccc([N+](=O)[O-])n1 | C#Cc1c[c]cc([N+](=O)[O-])n1 + [H] | 113.5

- vinyl: C=CC(O)C(=O)OCOC | C=C[C](O)C(=O)OCOC + [H] | 72.6
- hydroxymethyl: COCOC(=O)C(O)CO | COCOC(=O)[C](O)CO + [H] | 86.4
- chloro: COCOC(=O)C(O)Cl | COCOC(=O)[C](O)Cl + [H] | 87.3
- bromo: COCOC(=O)C(O)Br | COCOC(=O)[C](O)Br + [H] | 88.8
- nitro: COCOC(=O)C(O)[N+](=O)[O-] | COCOC(=O)[C](O)[N+](=O)[O-] + [H] | 91.1